**Bond strengths, computed (gas phase, 298.15 K, from a machine-learned potential, ±2 kJ/mol)**

FC(F)(F)c1ccc(S)o1

| bond | radicals formed | bond dissociation enthalpy (kJ/mol) |
| --- | --- | --- |
| C-H | FC(F)(F)c1[c]cc(S)o1 + hydrogen atom, [H] | 506.4 |
| C-H | FC(F)(F)c1c[c]c(S)o1 + hydrogen atom, [H] | 506.2 |
| C-F | fluorine atom, [F] + F[C](F)c1ccc(S)o1 | 493.0 |
| C-C | F[C](F)F + Sc1cc[c]o1 | 479.5 |
| C-S | FC(F)(F)c1cc[c]o1 + sulfanyl radical, [SH] | 397.5 |
| S-H | FC(F)(F)c1ccc([S])o1 + hydrogen atom, [H] | 312.8 |

2-trifluoromethylfuran, FC(F)(F)c1ccco1

| bond | radicals formed | bond dissociation enthalpy (kJ/mol) |
| --- | --- | --- |
| C-H | FC(F)(F)c1[c]cco1 + hydrogen atom, [H] | 507.1 |
| C-H | FC(F)(F)c1c[c]co1 + hydrogen atom, [H] | 504.7 |
| C-H | FC(F)(F)c1cc[c]o1 + hydrogen atom, [H] | 504.7 |
| C-F | fluorine atom, [F] + F[C](F)c1ccco1 | 497.1 |
| C-C | F[C](F)F + [c]1ccco1 | 483.5 |

2-difluoromethylfuran, FC(F)c1ccco1

| bond | radicals formed | bond dissociation enthalpy (kJ/mol) |
| --- | --- | --- |
| C-H | FC(F)c1c[c]co1 + hydrogen atom, [H] | 504.1 |
| C-H | FC(F)c1[c]cco1 + hydrogen atom, [H] | 503.4 |
| C-H | FC(F)c1cc[c]o1 + hydrogen atom, [H] | 502.3 |
| C-C | F[CH]F + [c]1ccco1 | 468.0 |
| C-F | fluorine atom, [F] + F[CH]c1ccco1 | 440.9 |
| C-H | F[C](F)c1ccco1 + hydrogen atom, [H] | 394.2 |